## Bonds broken and formed (computed, isolated molecules, 298.15 K, bond dissociation enthalpies in kcal/mol, ±0.4 kcal/mol)

CC#CC#N + [H][H] -> C + C#CC#N; broken C-C in CC#CC#N 130.7, H-H in [H][H] 104.1; formed C-H in C 104.7, C-H in C#CC#N 135.3; ΔH 234.8 - 240.0 = -5.2 kcal/mol